## Calculated reaction enthalpies from bond strengths (isolated molecules, 298.15 K, bond dissociation enthalpies in kcal/mol, machine-learned potential, ±0.6 kcal/mol)

CC(=O)N1CC(N(C)C)CC1=O + hydrogen sulfide, S → methanethiol, CS + CN(C)C1CC(=O)N(C=O)C1: ΔH 10.4 kcal/mol
  broken: C-C in CC(=O)N1CC(N(C)C)CC1=O 91.1, S-H in hydrogen sulfide, S 90.9
  formed: C-S in methanethiol, CS 74.4, C-H in CN(C)C1CC(=O)N(C=O)C1 97.2